## Vibrations, computed (gas phase, harmonic)

### CC(=O)[C@@H](O)/C=C\C(=O)C1CC1, C9H12O3

Harmonic vibrations (cm^-1): 29, 53, 54, 76, 135, 139, 162, 253, 269, 304, 320, 334, 398, 430, 485, 542, 575, 645, 694, 706, 787, 805, 832, 837, 884, 916, 922, 984, 1007, 1030, 1055, 1082, 1096, 1115, 1126, 1127, 1132, 1218, 1219, 1225, 1246, 1276, 1320, 1403, 1410, 1422, 1451, 1461, 1466, 1478, 1499, 1661, 1722, 1765, 3055, 3056, 3129, 3152, 3155, 3160, 3170, 3181, 3198, 3246, 3259, 3679
Zero-point energy: 123.0 kcal/mol
Entropy at 298.15 K (vibrations below 60 cm^-1 counted as 60): 468.5 J/(mol K)
Rotational constants (GHz): 2.139, 0.460, 0.421

### OB(O)[C@@H](F)CC1CC1, C5H10BFO2

Harmonic vibrations (cm^-1): 61, 66, 96, 155, 182, 248, 312, 372, 412, 487, 492, 584, 637, 680, 746, 787, 830, 857, 873, 952, 974, 993, 1027, 1050, 1054, 1068, 1081, 1147, 1177, 1205, 1224, 1246, 1286, 1318, 1353, 1432, 1434, 1461, 1474, 1481, 1521, 3032, 3056, 3080, 3142, 3148, 3172, 3229, 3242, 3841, 3854
Zero-point energy: 98.1 kcal/mol
Entropy at 298.15 K (vibrations below 60 cm^-1 counted as 60): 404.2 J/(mol K)
Rotational constants (GHz): 2.153, 1.208, 0.993